Conformers (computed, isolated molecules, atoms numbered as in the SMILES, hydrogens last, ±0.004 eV)

CN(C)[C@H](C=O)/C=C\c1ccc(N)cc1

{"conformer": "1", "shape": "C1-N2-C4-C5 -63°; N2-C4-C5-O6 137°; N2-C4-C7-C8 -139°; C7-C8-C9-C10 -37°; C11-C12-N13-H28 -157°", "relative_energy_ev": 0.000}
{"conformer": "2", "shape": "C1-N2-C4-C5 176°; N2-C4-C5-O6 137°; N2-C4-C7-C8 -140°; C7-C8-C9-C10 146°; C11-C12-N13-H28 -158°", "relative_energy_ev": 0.003}
{"conformer": "3", "shape": "C1-N2-C4-C5 -164°; N2-C4-C5-O6 -144°; N2-C4-C7-C8 -104°; C7-C8-C9-C10 -52°; C11-C12-N13-H28 -26°", "relative_energy_ev": 0.089}
{"conformer": "4", "shape": "C1-N2-C4-C5 -63°; N2-C4-C5-O6 132°; N2-C4-C7-C8 -135°; C7-C8-C9-C10 -136°; C11-C12-N13-H28 157°", "relative_energy_ev": 0.106}

N#CCC[C@H](C(=O)O)c1ccc([N+](=O)[O-])cc1

{"conformer": "1", "shape": "C2-C3-C4-C5 -59°; C3-C4-C5-C6 -64°; C4-C5-C6-O7 -22°; C5-C6-O8-H23 177°; C4-C5-C9-C10 67°", "relative_energy_ev": 0.000}
{"conformer": "2", "shape": "C2-C3-C4-C5 -177°; C3-C4-C5-C6 -63°; C4-C5-C6-O7 -28°; C5-C6-O8-H23 177°; C4-C5-C9-C10 65°", "relative_energy_ev": 0.057}
{"conformer": "3", "shape": "C2-C3-C4-C5 178°; C3-C4-C5-C6 -179°; C4-C5-C6-O7 -32°; C5-C6-O8-H23 177°; C4-C5-C9-C10 -117°", "relative_energy_ev": 0.069}
{"conformer": "4", "shape": "C2-C3-C4-C5 -74°; C3-C4-C5-C6 -174°; C4-C5-C6-O7 -27°; C5-C6-O8-H23 177°; C4-C5-C9-C10 -115°", "relative_energy_ev": 0.090}
{"conformer": "5", "shape": "C2-C3-C4-C5 180°; C3-C4-C5-C6 -173°; C4-C5-C6-O7 134°; C5-C6-O8-H23 -178°; C4-C5-C9-C10 56°", "relative_energy_ev": 0.114}